# Calculated vibrations (gas phase, harmonic)

## C[C@@](O)(Nc1cc(C#N)ccc1C=O)c1nnon1, C11H9N5O3

Harmonic vibrations (cm^-1): 31, 33, 42, 76, 94, 132, 158, 175, 190, 219, 229, 264, 286, 290, 302, 335, 355, 387, 407, 421, 479, 498, 536, 550, 601, 636, 652, 665, 682, 688, 705, 744, 747, 776, 829, 839, 916, 938, 948, 968, 970, 1018, 1023, 1049, 1061, 1113, 1142, 1170, 1188, 1211, 1231, 1281, 1288, 1326, 1352, 1371, 1413, 1427, 1462, 1465, 1486, 1497, 1506, 1562, 1599, 1626, 1661, 1725, 2282, 2963, 3049, 3134, 3156, 3181, 3224, 3226, 3492, 3816
Zero-point energy: 523.8 kJ/mol
Entropy at 298.15 K (vibrations below 60 cm^-1 counted as 60): 542.1 J/(mol K)
Rotational constants (GHz): 0.447, 0.361, 0.256

## C#CCSCCC=C, C7H10S

Harmonic vibrations (cm^-1): 34, 59, 89, 131, 159, 228, 262, 327, 346, 438, 473, 624, 647, 652, 722, 751, 783, 880, 938, 948, 963, 981, 1021, 1052, 1107, 1204, 1231, 1247, 1273, 1315, 1327, 1352, 1458, 1464, 1472, 1493, 1694, 2173, 3036, 3054, 3062, 3082, 3110, 3112, 3139, 3147, 3237, 3463
Zero-point energy: 387.3 kJ/mol
Entropy at 298.15 K (vibrations below 60 cm^-1 counted as 60): 412.7 J/(mol K)
Rotational constants (GHz): 2.245, 1.052, 0.789

## CNCc1c([Si](C)(C)C)c(CN)c(Nc2ccc[nH]2)c2[nH]ncc12, C17H26N6Si

Harmonic vibrations (cm^-1): 22, 31, 52, 64, 70, 76, 93, 96, 102, 108, 128, 141, 154, 177, 193, 208, 218, 222, 241, 248, 256, 271, 278, 288, 290, 312, 326, 352, 376, 398, 421, 434, 454, 462, 523, 537, 557, 591, 620, 633, 636, 658, 674, 681, 688, 692, 696, 703, 722, 731, 765, 779, 782, 787, 798, 809, 832, 855, 858, 866, 872, 879, 882, 896, 937, 952, 954, 990, 995, 1028, 1046, 1054, 1108, 1112, 1125, 1136, 1139, 1152, 1165, 1174, 1188, 1248, 1275, 1286, 1294, 1295, 1302, 1308, 1311, 1325, 1340, 1361, 1365, 1392, 1405, 1430, 1443, 1450, 1456, 1459, 1463, 1464, 1469, 1475, 1478, 1483, 1494, 1497, 1499, 1509, 1512, 1526, 1526, 1534, 1613, 1631, 1646, 1648, 2993, 3022, 3023, 3027, 3032, 3069, 3076, 3096, 3097, 3101, 3117, 3119, 3125, 3131, 3141, 3151, 3250, 3252, 3262, 3280, 3476, 3491, 3514, 3580, 3635, 3675
Zero-point energy: 1105.2 kJ/mol
Entropy at 298.15 K (vibrations below 60 cm^-1 counted as 60): 703.5 J/(mol K)
Rotational constants (GHz): 0.361, 0.159, 0.126

## CC(C)(C)CC[SiH3], C6H16Si

Harmonic vibrations (cm^-1): 50, 93, 136, 151, 233, 235, 276, 278, 333, 335, 404, 408, 474, 522, 618, 742, 751, 790, 923, 931, 949, 951, 952, 959, 966, 970, 1033, 1047, 1074, 1142, 1190, 1259, 1274, 1292, 1354, 1376, 1401, 1402, 1428, 1458, 1485, 1487, 1493, 1493, 1514, 1514, 1525, 2241, 2241, 2245, 3001, 3021, 3024, 3028, 3035, 3040, 3084, 3096, 3098, 3100, 3103, 3107, 3110
Zero-point energy: 533.8 kJ/mol
Entropy at 298.15 K (vibrations below 60 cm^-1 counted as 60): 409.4 J/(mol K)
Rotational constants (GHz): 3.952, 0.935, 0.924